**Conformers of CN(C)c1cc(CS(C)(=O)=O)nn1C (calculated, isolated molecules, atoms numbered as in the SMILES, hydrogens last, machine-learned potential, ±0.1 kcal/mol)**

conformer: shape, ΔE (kcal/mol)
1: C1-N2-C4-C5 108°; C5-C6-C7-S8 -69°; C6-C7-S8-C9 -57°, 0.00
2: C1-N2-C4-C5 -108°; C5-C6-C7-S8 -70°; C6-C7-S8-C9 -58°, 0.02